Conformers (computed, gas phase, atoms numbered as in the SMILES, hydrogens last, ±0.1 kcal/mol)

**C=CC[C@@H]1COC(=O)[C@@H]1C(C)=O**

conformer: shape, relative energy (kcal/mol)
- 1: C1-C2-C3-C4 -115°; C2-C3-C4-C5 175°; C7-C9-C10-C11 92°, 0.00
- 2: C1-C2-C3-C4 116°; C2-C3-C4-C5 -65°; C7-C9-C10-C11 88°, 1.12
- 3: C1-C2-C3-C4 111°; C2-C3-C4-C5 174°; C7-C9-C10-C11 87°, 1.17
- 4: C1-C2-C3-C4 8°; C2-C3-C4-C5 -178°; C7-C9-C10-C11 94°, 1.20
- 5: C1-C2-C3-C4 115°; C2-C3-C4-C5 62°; C7-C9-C10-C11 26°, 1.48

**C=CC[C@@H]1COC(=O)[C@H]1C(C)=O**

- 1: C1-C2-C3-C4 -117°; C2-C3-C4-C5 180°; C7-C9-C10-C11 -76°, 0.00
- 2: C1-C2-C3-C4 118°; C2-C3-C4-C5 -68°; C7-C9-C10-C11 -75°, 0.30
- 3: C1-C2-C3-C4 117°; C2-C3-C4-C5 -62°; C7-C9-C10-C11 -70°, 0.37
- 4: C1-C2-C3-C4 8°; C2-C3-C4-C5 -177°; C7-C9-C10-C11 -76°, 0.68
- 5: C1-C2-C3-C4 116°; C2-C3-C4-C5 59°; C7-C9-C10-C11 -76°, 0.74

**C=CC[C@@H]1COC(=O)[C@H]1CCO**

- 1: C1-C2-C3-C4 117°; C2-C3-C4-C5 -62°; C7-C9-C10-C11 -69°; C9-C10-C11-O12 83°; C10-C11-O12-H26 -53°; hydrogen bond O12-H···O8 1.87 Å, 0.00
- 2: C1-C2-C3-C4 -115°; C2-C3-C4-C5 -62°; C7-C9-C10-C11 -68°; C9-C10-C11-O12 83°; C10-C11-O12-H26 -54°; hydrogen bond O12-H···O8 1.87 Å, 0.58
- 3: C1-C2-C3-C4 113°; C2-C3-C4-C5 64°; C7-C9-C10-C11 -68°; C9-C10-C11-O12 83°; C10-C11-O12-H26 -54°; hydrogen bond O12-H···O8 1.87 Å, 0.76
- 4: C1-C2-C3-C4 107°; C2-C3-C4-C5 -178°; C7-C9-C10-C11 75°; C9-C10-C11-O12 -47°; C10-C11-O12-H26 -51°, 1.14
- 5: C1-C2-C3-C4 114°; C2-C3-C4-C5 -179°; C7-C9-C10-C11 -50°; C9-C10-C11-O12 -47°; C10-C11-O12-H26 82°; hydrogen bond O12-H···O8 2.13 Å, 1.23

**C=CC[C@@H]1COC(=O)[C@@H]1O**

- 1: C1-C2-C3-C4 116°; C2-C3-C4-C5 -70°; C7-C9-O10-H20 24°; hydrogen bond O10-H···O8 2.29 Å, 0.00
- 2: C1-C2-C3-C4 -113°; C2-C3-C4-C5 53°; C7-C9-O10-H20 29°, 0.88
- 3: C1-C2-C3-C4 -6°; C2-C3-C4-C5 -73°; C7-C9-O10-H20 24°; hydrogen bond O10-H···O8 2.29 Å, 0.95
- 4: C1-C2-C3-C4 -112°; C2-C3-C4-C5 -69°; C7-C9-O10-H20 23°; hydrogen bond O10-H···O8 2.29 Å, 1.06
- 5: C1-C2-C3-C4 115°; C2-C3-C4-C5 50°; C7-C9-O10-H20 20°, 1.31